Tautomeric equilibria (computed, gas phase, 298.15 K, ±3 kJ/mol):

tautomer A: tautomer B; ΔH (A to B) (kJ/mol); ΔG (A to B) (kJ/mol)
COC(=O)c1ccc(CO)cc1C(=N)O: COC(=O)c1ccc(CO)cc1C(N)=O; -52; -52
OCC(CC=C(O)O)c1ccccc1: O=C(O)CCC(CO)c1ccccc1; -93; -98
CC(C)(C)c1cc(=N)cc[nH]1: CC(C)(C)c1cc(N)ccn1; -69; -68